Computed positions (nm) and forces (kJ/mol/nm, ±9), distorted molecules. Atoms in the order of the SMILES, hydrogens last

N[C@H]1C[C@@H]1/C=C\C(F)(F)F:

Energy above the relaxed shape: 84.5 kJ/mol

atom  x (nm)   y (nm)   z (nm)   Fx (kJ/mol/nm)  Fy (kJ/mol/nm)  Fz (kJ/mol/nm)
N1    0.0854   0.0962   -0.2371  4               -17             -5
C2    0.1182   0.0843   -0.0979  -44             13              33
C3    0.0593   0.1860   -0.0061  17              -32             1
C4    0.0043   0.0448   -0.0068  -21             17              -58
C5    0.0334   -0.0419  0.1077   -363            -82             -166
C6    -0.0446  -0.1381  0.1574   -1087           -1148           412
C7    -0.1849  -0.1854  0.1089   5268            9266            -5491
F8    -0.2663  -0.0719  0.1098   -183            -1174           533
F9    -0.2317  -0.2768  0.1664   -3473           -6105           3617
F10   -0.1729  -0.2069  -0.0287  -460            -787            915
H11   0.0906   0.0064   -0.2832  -2              -1              -1
H12   0.1498   0.1585   -0.2839  9               18              -12
H13   0.2155   0.0450   -0.0702  27              -4              1
H14   -0.0030  0.2615   -0.0512  -7              19              -6
H15   0.1166   0.2166   0.0801   6               7               6
H16   -0.0904  0.0318   -0.0568  6               -23             34
H17   0.1287   -0.0254  0.1567   -19             -32             37
H18   -0.0144  -0.1967  0.2428   326             65              152

C=C/C=C/C(=O)[Si](C)(C)C:

Energy above the relaxed shape: 136.5 kJ/mol

atom  x (nm)   y (nm)   z (nm)   Fx (kJ/mol/nm)  Fy (kJ/mol/nm)  Fz (kJ/mol/nm)
C1    0.3572   0.2051   0.0335   -2704           -3783           331
C2    0.2426   0.2138   -0.0425  2699            1053            900
C3    0.1327   0.1242   -0.0422  -1904           1367            245
C4    0.0158   0.1600   -0.1082  522             -4553           1963
C5    -0.1017  0.0607   -0.1069  -890            4640            -2694
O6    -0.1987  0.0983   -0.1825  1914            -1510           1769
Si7   -0.1170  -0.0830  0.0031   182             -2321           2338
C8    -0.1070  -0.0375  0.1920   2912            609             -2977
C9    0.0189   -0.2134  -0.0330  -1390           91              -1689
C10   -0.2860  -0.1518  -0.0274  -146            -2848           995
H11   0.3630   0.1089   0.0977   190             1705            -869
H12   0.4435   0.2628   0.0258   894             1161            -93
H13   0.2355   0.3026   -0.1016  -231            299             -625
H14   0.1343   0.0500   0.0379   -120            -281            -632
H15   0.0060   0.2363   -0.1771  29              1551            -1105
H16   -0.1783  0.0348   0.2099   -1259           1693            635
H17   -0.1263  -0.1212  0.2490   -298            -1813           1147
H18   -0.0016  -0.0004  0.2099   -1252           -236            180
H19   -0.0001  -0.3049  0.0227   -114            -19             19
H20   0.0083   -0.2378  -0.1452  438             230             1556
H21   0.1186   -0.1808  -0.0106  465             218             -75
H22   -0.3058  -0.2527  0.0354   589             2208            -1075
H23   -0.2930  -0.1869  -0.1307  -323            404             18
H24   -0.3642  -0.0824  0.0005   -203            136             -259

C=C[C@H]1C[C@H]1B(O)O:

Energy above the relaxed shape: 16.0 kJ/mol

atom  x (nm)   y (nm)   z (nm)   Fx (kJ/mol/nm)  Fy (kJ/mol/nm)  Fz (kJ/mol/nm)
C1    0.1571   0.0680   -0.2140  659             2333            151
C2    0.0610   0.0176   -0.1366  27              164             16
C3    -0.0139  0.0970   -0.0378  -4              26              21
C4    -0.1566  0.0654   -0.0073  -2              19              8
C5    -0.0526  0.0380   0.0988   0               -1              16
B6    -0.0159  -0.1079  0.1372   0               11              -7
O7    0.0483   -0.1404  0.2536   -3              -10             -2
O8    -0.0491  -0.2104  0.0535   13              -34             11
H9    0.1890   0.1825   -0.2066  -722            -2569           -163
H10   0.2089   0.0065   -0.2862  32              100             2
H11   0.0339   -0.0869  -0.1453  18              -19             -19
H12   0.0135   0.2017   -0.0343  1               -25             -13
H13   -0.2243  0.1479   0.0086   0               -1              -6
H14   -0.1990  -0.0210  -0.0561  -11             -18             -6
H15   -0.0484  0.1116   0.1782   2               -5              -4
H16   0.0702   -0.0641  0.3069   2               3               3
H17   -0.0195  -0.2950  0.0882   -9              28              -10

C=C[C@H](N)N/C=C\C(=O)O:

Energy above the relaxed shape: 37.0 kJ/mol

atom  x (nm)   y (nm)   z (nm)   Fx (kJ/mol/nm)  Fy (kJ/mol/nm)  Fz (kJ/mol/nm)
C1    0.2892   -0.1665  -0.0759  2817            -1959           496
C2    0.1623   -0.1469  -0.0889  -3059           871             -155
C3    0.0955   -0.0111  -0.1011  412             495             680
N4    0.1931   0.0954   -0.0727  -1543           731             -2521
N5    -0.0253  -0.0076  -0.0153  203             764             -2659
C6    -0.1323  0.0694   -0.0520  2025            -1659           839
C7    -0.2356  0.0938   0.0268   -1688           89              1414
C8    -0.2417  0.0441   0.1642   1777            141             305
O9    -0.1520  -0.0179  0.2235   -955            297             -803
O10   -0.3494  0.0854   0.2305   -761            54              152
H11   0.3290   -0.2708  -0.0629  -457            1145            -215
H12   0.3630   -0.0880  -0.0751  -80             198             -43
H13   0.0881   -0.2265  -0.0888  355             -120            -3
H14   0.0642   0.0045   -0.2049  -213            -95             189
H15   0.2240   0.0885   0.0182   800             -226            2343
H16   0.1484   0.1885   -0.0824  378             -940            47
H17   -0.0228  -0.0380  0.0778   135             -471            1394
H18   -0.1263  0.1030   -0.1509  -124            637             -1263
H19   -0.3193  0.1514   -0.0077  -107            76              -94
H20   -0.3413  0.0527   0.3211   87              -27             -104

O=C(C[SiH3])OC(=O)Cc1ccc(Cl)cc1:

Energy above the relaxed shape: 17.9 kJ/mol

atom  x (nm)   y (nm)   z (nm)   Fx (kJ/mol/nm)  Fy (kJ/mol/nm)  Fz (kJ/mol/nm)
O1    -0.0650  -0.2507  -0.0108  -16             47              105
C2    0.0446   -0.2134  0.0202   -334            195             574
C3    0.1653   -0.2217  -0.0636  1049            325             962
Si4   0.2209   -0.0527  -0.1285  -384            392             -78
O5    0.0742   -0.1572  0.1445   -133            -259            -646
C6    -0.0272  -0.1168  0.2318   27              -74             -1567
O7    -0.0071  -0.1269  0.3465   443             -227            1954
C8    -0.1485  -0.0533  0.1738   -937            1044            121
C9    -0.1212  0.0507   0.0684   824             196             215
C10   -0.1809  0.0460   -0.0559  285             917             -441
C11   -0.1564  0.1451   -0.1516  331             164             150
C12   -0.0662  0.2494   -0.1228  -882            -1210           409
Cl13  -0.0356  0.3668   -0.2404  212             688             -640
C14   -0.0044  0.2553   0.0010   -79             -591            -79
C15   -0.0306  0.1538   0.0936   255             779             481
H16   0.1458   -0.2901  -0.1443  111             -231            -245
H17   0.2498   -0.2549  0.0018   -579            2               -623
H18   0.1092   0.0128   -0.1991  -29             -82             -39
H19   0.2625   0.0404   -0.0213  52              -279            31
H20   0.3302   -0.0736  -0.2231  216             -99             -78
H21   -0.2143  -0.1275  0.1312   -75             -336            54
H22   -0.2010  -0.0040  0.2586   337             -467            -431
H23   -0.2458  -0.0343  -0.0781  -609            -653            -304
H24   -0.2033  0.1417   -0.2495  54              -32             191
H25   0.0661   0.3342   0.0207   57              72              183
H26   0.0192   0.1636   0.1906   -196            -280            -261

C=CCCC(=O)O/N=C\CN:

Energy above the relaxed shape: 53.6 kJ/mol

atom  x (nm)   y (nm)   z (nm)   Fx (kJ/mol/nm)  Fy (kJ/mol/nm)  Fz (kJ/mol/nm)
C1    -0.2419  -0.2975  -0.0721  -4612           902             1494
C2    -0.3125  -0.1975  -0.0077  299             -2653           -1488
C3    -0.2558  -0.0710  0.0379   -241            1797            69
C4    -0.1074  -0.0524  0.0095   -521            -193            1148
C5    -0.0610  0.0804   0.0627   1618            -1588           -1209
O6    -0.1255  0.1625   0.1156   -1056           1378            886
O7    0.0748   0.1071   0.0461   -380            518             426
N8    0.1498   0.0062   -0.0163  -4343           -1444           -171
C9    0.2675   0.0352   -0.0190  4738            2918            756
C10   0.3320   0.1687   0.0378   259             -1091           -2016
N11   0.2966   0.2884   -0.0389  -694            -55             831
H12   -0.1442  -0.2877  -0.0939  3049            184             -607
H13   -0.2954  -0.3881  -0.1039  383             497             159
H14   -0.4209  -0.2135  0.0055   654             149             87
H15   -0.2779  -0.0549  0.1448   226             -142            -251
H16   -0.3096  0.0140   -0.0106  186             -546            235
H17   -0.0517  -0.1304  0.0623   157             71              -292
H18   -0.0853  -0.0589  -0.0953  187             -111            -426
H19   0.3322   -0.0338  -0.0678  307             -575            -283
H20   0.4421   0.1588   0.0338   -580            -117            193
H21   0.2989   0.1800   0.1375   -195            196             995
H22   0.3181   0.2777   -0.1361  66              -100            -347
H23   0.1956   0.3028   -0.0299  494             2               -188